## Computed conformers (gas phase, atoms numbered as in the SMILES, hydrogens last, ±0.4 kJ/mol)

### CC[C@@H]1[C@H]2C[C@@H](F)CC[C@@H]2CN[C@@H]1C

| conformer | shape | relative energy (kJ/mol) |
| --- | --- | --- |
| 1 | C1-C2-C3-C4 -180°; C2 on C3 equatorial; C5 on C4 equatorial; C9 on C10 equatorial; C14 on C13 axial; C3 on C4 equatorial; F7 on C6 equatorial; C11 on C10 equatorial | 0.0 |
| 2 | C1-C2-C3-C4 -95°; C2 on C3 equatorial; C5 on C4 equatorial; C9 on C10 equatorial; C14 on C13 axial; C3 on C4 equatorial; F7 on C6 equatorial; C11 on C10 equatorial | 5.6 |
| 3 | C1-C2-C3-C4 43°; C2 on C3 equatorial; C5 on C4 equatorial; C9 on C10 equatorial; C14 on C13 axial; C3 on C4 equatorial; F7 on C6 equatorial; C11 on C10 equatorial | 8.7 |
| 4 | C1-C2-C3-C4 -178° | 21.4 |
| 5 | C1-C2-C3-C4 -173° | 25.1 |

### CC[C@@H]1[C@@H](/C=N/O)[C@H]1[C@@H](C)c1ccccc1

| conformer | shape | relative energy (kJ/mol) |
| --- | --- | --- |
| 1 | C1-C2-C3-C4 155°; C3-C4-C5-N6 -2°; C5-N6-O7-H25 177°; C4-C8-C9-C10 158°; C8-C9-C11-C12 -65° | 0.0 |
| 2 | C1-C2-C3-C4 -81°; C3-C4-C5-N6 -1°; C5-N6-O7-H25 177°; C4-C8-C9-C10 157°; C8-C9-C11-C12 112° | 0.7 |
| 3 | C1-C2-C3-C4 154°; C3-C4-C5-N6 -149°; C5-N6-O7-H25 180°; C4-C8-C9-C10 157°; C8-C9-C11-C12 -65° | 3.1 |
| 4 | C1-C2-C3-C4 -82°; C3-C4-C5-N6 -148°; C5-N6-O7-H25 179°; C4-C8-C9-C10 159°; C8-C9-C11-C12 -64° | 3.6 |
| 5 | C1-C2-C3-C4 42°; C3-C4-C5-N6 -2°; C5-N6-O7-H25 177°; C4-C8-C9-C10 157°; C8-C9-C11-C12 -65° | 6.6 |

### CC[C@@H]1[C@@H](CCO)CN[C@@H]1Cl

| conformer | shape | relative energy (kJ/mol) |
| --- | --- | --- |
| 1 | C1-C2-C3-C4 179°; C3-C4-C5-C6 -172°; C4-C5-C6-O7 179°; C5-C6-O7-H23 62° | 0.0 |
| 2 | C1-C2-C3-C4 179°; C3-C4-C5-C6 -60°; C4-C5-C6-O7 -62°; C5-C6-O7-H23 66° | 0.7 |
| 3 | C1-C2-C3-C4 -64°; C3-C4-C5-C6 -167°; C4-C5-C6-O7 65°; C5-C6-O7-H23 -176° | 1.5 |
| 4 | C1-C2-C3-C4 -180°; C3-C4-C5-C6 -62°; C4-C5-C6-O7 74°; C5-C6-O7-H23 69° | 3.6 |
| 5 | C1-C2-C3-C4 -65°; C3-C4-C5-C6 -167°; C4-C5-C6-O7 -180°; C5-C6-O7-H23 62° | 4.8 |